Heats of reaction (calculated, isolated molecules, 298.15 K, ±0.03 eV):

reaction	type	heat of reaction (eV)	ΔG (eV)
[N-]=[N+]=CC=CC=O + [H][H] -> [N-]=[N+]=CCCC=O	hydrogenation of the C=C bond	-0.824	-0.479
C#CCOC=O + ClCl -> C#CC(Cl)OC=O + Cl	chlorination of a saturated carbon	-1.119	-1.093
NC1CN(Br)CCO1 + ClCl -> NC1CN(Br)C(Cl)CO1 + Cl	chlorination of a saturated carbon	-1.359	-1.331
C=CCC=CP + C=CC=C -> PC=CCC1CC=CCC1	Diels-Alder reaction with 1,3-butadiene	-1.712	-1.070
CP(C)c1ccno1 + ClCl -> CP(CCl)c1ccno1 + Cl	chlorination of a saturated carbon	-1.105	-1.076
CC(=O)OCNS(=O)(=O)Cc1ccccc1 + O -> CC(=O)O + O=S(=O)(Cc1ccccc1)NCO	hydrolysis of the C(=O)-O bond	0.062	-0.008
C=Cc1cc(C(=O)O)cc(C(F)(F)F)n1 + Cl -> CC(Cl)c1cc(C(=O)O)cc(C(F)(F)F)n1	addition of hydrogen chloride to the C=C bond	-0.613	-0.135
C#CCC(C)OC + ClCl -> C#CCC(CCl)OC + Cl	chlorination of a saturated carbon	-1.181	-1.144